Computed geometry and vibrations of CP(C)CC(=N)OCC1CC1, C8H16NOP (gas phase, Å, at the energy minimum)

Frequencies (harmonic, cm-1): 31, 42, 58, 97, 124, 147, 198, 203, 223, 246, 265, 293, 314, 346, 410, 483, 560, 664, 693, 726, 769, 776, 782, 823, 837, 846, 861, 904, 923, 930, 950, 970, 973, 1042, 1044, 1054, 1079, 1122, 1138, 1165, 1202, 1209, 1226, 1230, 1290, 1318, 1333, 1356, 1407, 1449, 1459, 1465, 1470, 1476, 1479, 1483, 1509, 1523, 1687, 3025, 3032, 3047, 3062, 3097, 3116, 3118, 3121, 3123, 3134, 3145, 3150, 3176, 3232, 3245, 3520
Zero-point energy: 610.2 kJ/mol
Entropy at 298.15 K (vibrations below 60 cm^-1 counted as 60): 480.2 J/(mol K)
Rotational constants (GHz): 1.709, 0.498, 0.441

27
CP(C)CC(=N)OCC1CC1
H -2.1888 -0.7476 -1.2876
H 1.6483 0.0176 3.8900
C 1.4959 0.3309 0.2871
P 0.2210 1.4681 2.5566
H -1.6077 -1.2603 -4.2938
H -0.0594 -0.3169 4.1543
H -1.0851 -0.0823 1.1531
C -1.9730 -0.3828 -2.2811
H 0.2094 -1.4673 -1.0717
H -1.1332 -2.3414 -2.9096
C -1.3370 -1.3377 -3.2527
C 1.4951 1.5155 1.1991
C -1.2568 0.8765 1.6428
H 1.4750 -0.8046 -2.0993
N 2.1268 -0.7665 0.4230
H 1.3148 2.4220 0.6225
H -2.0754 0.7715 2.3542
C -0.5280 -0.2239 -2.6510
O 0.6590 0.5240 -0.7484
C 0.5092 -0.5871 -1.6434
H 2.7054 -0.7278 1.2551
C 0.6866 -0.0992 3.3907
H 0.7381 -0.9392 2.6966
H -2.6786 0.3365 -2.6660
H 2.4639 1.6113 1.6895
H -0.2782 0.6038 -3.2996
H -1.5471 1.6068 0.8895